Computed positions (Å) and forces (kcal/mol/Å, ±0.2), distorted molecules. Atoms in the order of the SMILES, hydrogens last

N#CC[C@@H]1CC[C@@H](CN)C1=O

Energy above the relaxed shape: 48.7 kcal/mol

atom  x (Å)   y (Å)   z (Å)   Fx (kcal/mol/Å)  Fy (kcal/mol/Å)  Fz (kcal/mol/Å)
N1    1.532   -3.549  0.402   23.3             175.9            68.0
C2    1.739   -2.392  0.848   -11.9            -227.9           -85.9
C3    2.141   -1.136  1.305   -73.3            64.6             33.1
C4    0.821   -0.194  1.017   76.2             24.6             0.1
C5    -0.468  -0.666  1.522   -42.2            109.2            -3.8
C6    -1.531  0.062   0.601   140.3            69.8             -28.2
C7    -0.796  0.028   -0.826  -35.4            -47.8            52.0
C8    -1.246  0.949   -1.866  70.3             68.7             -37.8
N9    -0.726  2.397   -1.497  -70.2            -64.4            20.6
C10   0.651   0.100   -0.461  1.3              -30.0            -7.5
O11   1.543   0.189   -1.264  13.0             12.1             -2.8
H12   2.936   -0.657  0.835   32.5             5.6              -28.7
H13   2.346   -1.115  2.378   -4.4             -5.4             -1.3
H14   1.094   0.828   1.389   -7.9             -16.9            4.4
H15   -0.613  -1.641  1.390   -9.1             -94.7            -1.8
H16   -0.657  -0.294  2.506   -0.1             -11.3            20.4
H17   -2.430  -0.320  0.656   -103.7           -51.3            -0.9
H18   -1.597  1.148   0.828   1.3              -14.4            5.8
H19   -0.907  -1.044  -1.152  3.1              17.4             -1.2
H20   -2.264  0.984   -2.028  -52.3            4.8              6.7
H21   -0.859  0.647   -2.870  3.6              3.7              17.1
H22   0.221   2.458   -1.627  63.2             -3.9             -11.4
H23   -1.133  3.120   -2.030  -17.5            11.4             -17.1

CN(/C=C\[Si](C)(C)C)CC(N)=O

Energy above the relaxed shape: 178.7 kcal/mol

atom  x (Å)   y (Å)   z (Å)   Fx (kcal/mol/Å)  Fy (kcal/mol/Å)  Fz (kcal/mol/Å)
C1    1.566   0.257   1.019   116.2            30.2             14.6
N2    1.858   -0.975  0.130   11.1             47.5             215.5
C3    0.885   -1.129  -0.723  37.2             -71.8            -92.0
C4    0.165   -0.282  -1.435  -14.3            50.7             81.3
Si5   -0.902  1.150   -0.903  -58.1            -63.2            -65.6
C6    -2.192  1.130   -2.421  181.7            217.0            -9.3
C7    -2.020  0.763   0.550   -19.9            80.5             56.6
C8    0.028   2.652   -0.883  -23.8            112.4            -14.2
C9    1.939   -2.184  1.174   203.7            94.0             -110.4
C10   0.966   -2.633  2.050   -4.4             3.8              24.7
N11   -0.303  -2.401  1.734   -7.9             40.5             -50.9
O12   1.488   -3.192  2.985   -34.2            -33.1            43.5
H13   1.837   1.104   0.369   -32.8            0.9              4.5
H14   2.354   0.583   1.912   -17.6            -42.5            -51.5
H15   0.767   0.266   1.711   -43.7            -1.9             -11.3
H16   1.276   -2.091  -1.168  -39.3            5.8              -12.5
H17   -0.126  -0.780  -2.235  -43.3            -39.8            -89.3
H18   -2.679  2.157   -2.513  -0.2             -23.0            22.8
H19   -2.880  0.506   -2.606  -102.5           -120.8           -40.9
H20   -1.394  1.611   -3.435  -48.4            -57.8            54.1
H21   -2.635  1.918   0.744   29.5             -77.8            -20.2
H22   -1.398  0.856   1.563   -35.1            -26.9            -42.3
H23   -2.819  -0.075  0.396   39.3             36.3             15.2
H24   0.889   2.773   -1.542  -4.0             -12.3            -3.0
H25   0.403   2.833   0.115   0.0              8.3              8.0
H26   -0.691  3.638   -1.196  40.8             -59.9            24.7
H27   2.307   -2.880  0.421   -10.0            -24.9            12.3
H28   3.121   -1.910  1.761   -93.4            -19.0            -32.4
H29   -0.963  -2.813  2.302   -42.3            -15.3            27.2
H30   -0.586  -1.753  0.929   15.8             -37.5            40.8

NCCOC(=O)/C=C\CF

Energy above the relaxed shape: 10.7 kcal/mol

atom  x (Å)   y (Å)   z (Å)   Fx (kcal/mol/Å)  Fy (kcal/mol/Å)  Fz (kcal/mol/Å)
N1    -3.386  -0.596  -0.533  -1.0             0.4              0.0
C2    -2.665  0.285   -1.443  -0.1             0.3              -0.3
C3    -1.474  0.882   -0.743  3.2              -3.4             1.0
O4    -0.582  -0.209  -0.440  -16.4            -11.7            -9.5
C5    0.560   0.146   0.169   -46.5            -205.9           -46.8
O6    0.822   1.197   0.421   59.8             232.4            56.7
C7    1.408   -1.025  0.449   1.0              -12.7            -1.1
C8    2.609   -0.900  1.020   -1.8             -0.3             -0.9
C9    3.259   0.376   1.447   0.6              -0.4             0.6
F10   4.519   0.075   1.949   -0.8             0.7              -0.3
H11   -4.213  -0.968  -0.980  0.3              0.3              0.1
H12   -2.804  -1.385  -0.288  0.8              -0.3             0.1
H13   -2.325  -0.205  -2.362  0.2              0.2              0.2
H14   -3.325  1.104   -1.730  -0.5             0.1              -0.1
H15   -1.766  1.364   0.187   -0.7             0.6              0.3
H16   -0.951  1.601   -1.371  -0.5             0.5              -0.6
H17   1.024   -1.995  0.172   1.2              -0.9             0.5
H18   3.199   -1.788  1.207   0.3              -0.1             0.2
H19   2.692   0.877   2.230   0.1              0.1              0.5
H20   3.378   1.069   0.618   0.6              0.3              -0.4

CC(=O)[C@@H](C=O)/C=C\CF

Energy above the relaxed shape: 59.6 kcal/mol

atom  x (Å)   y (Å)   z (Å)   Fx (kcal/mol/Å)  Fy (kcal/mol/Å)  Fz (kcal/mol/Å)
C1    -1.574  0.176   -2.387  -136.5           24.6             -9.7
C2    -1.309  -0.625  -1.256  19.5             -60.3            107.1
O3    -1.791  -1.731  -1.009  17.7             41.5             -17.7
C4    -0.342  0.080   -0.064  -19.4            -108.6           -103.0
C5    -1.091  1.027   0.601   -63.0            95.0             126.2
O6    -2.286  1.304   0.471   44.0             -9.9             -9.1
C7    0.290   -0.982  0.723   67.0             -38.1            61.0
C8    1.572   -0.893  1.310   -75.4            -36.1            15.3
C9    2.509   0.303   1.372   -3.4             -117.2           134.6
F10   2.127   1.343   0.821   -58.3            135.3            -89.5
H11   -2.419  -0.357  -2.959  35.7             17.8             8.8
H12   -2.122  1.107   -1.959  25.9             -27.8            -16.9
H13   -0.794  0.462   -2.971  52.9             16.9             -36.1
H14   0.413   0.443   -0.661  40.7             40.8             -25.4
H15   -0.520  1.509   1.583   -24.1            -18.3            -51.3
H16   -0.242  -1.971  0.880   10.7             35.6             -8.3
H17   1.796   -1.829  1.990   2.2              48.3             -35.6
H18   2.754   0.581   2.445   -10.5            -18.6            -14.1
H19   3.386   -0.047  1.015   74.3             -20.7            -36.3

CP(C)/C(=C\CF)C1CC1

Energy above the relaxed shape: 144.2 kcal/mol

atom  x (Å)   y (Å)   z (Å)   Fx (kcal/mol/Å)  Fy (kcal/mol/Å)  Fz (kcal/mol/Å)
C1    1.201   -0.245  -1.911  113.9            -55.4            42.1
P2    -0.104  -1.268  -1.209  38.2             -52.9            -30.4
C3    0.997   -2.274  -0.135  -12.8            -108.1           -10.6
C4    -0.545  -0.252  0.021   -156.7           237.5            145.4
C5    -1.727  0.705   0.009   88.9             -230.3           -233.4
C6    -2.722  0.636   -1.283  120.1            -69.3            12.6
F7    -3.942  0.500   -0.872  -89.6            20.8             25.4
C8    0.140   0.331   1.337   18.3             -179.6           32.2
C9    1.293   1.117   1.283   50.1             43.1             81.9
C10   0.055   1.554   2.355   55.8             -74.4            -152.7
H11   2.155   0.052   -1.068  -70.8            -13.1            -57.7
H12   1.718   -0.950  -2.635  -7.1             16.5             16.0
H13   0.888   0.530   -2.497  -19.7            54.9             -25.1
H14   1.856   -1.843  0.349   -1.7             17.2             8.0
H15   1.504   -3.137  -0.798  -29.1            38.6             29.2
H16   0.302   -2.873  0.648   39.3             32.4             -38.2
H17   -2.055  1.356   0.584   -46.9            131.4            141.2
H18   -2.495  1.440   -1.975  -13.8            9.1              -1.0
H19   -2.531  -0.378  -1.792  10.8             36.9             5.3
H20   0.410   -0.772  1.952   -17.2            74.0             -27.0
H21   2.262   0.888   1.807   -28.4            -3.4             -11.8
H22   1.481   1.797   0.521   -4.4             26.6             -32.7
H23   0.239   1.215   3.272   1.2              -12.0            82.1
H24   -0.592  2.189   1.903   -38.6            59.4             -0.9

C=CCC(=O)CP(=O)(OC)OC

Energy above the relaxed shape: 123.3 kcal/mol

atom  x (Å)   y (Å)   z (Å)   Fx (kcal/mol/Å)  Fy (kcal/mol/Å)  Fz (kcal/mol/Å)
C1    -3.669  1.037   -0.881  -23.4            -65.0            -70.2
C2    -2.800  1.724   -0.203  -28.6            93.1             129.1
C3    -1.304  1.918   -0.249  -37.6            -52.2            37.7
C4    -0.830  0.751   -1.041  128.5            41.2             -83.9
O5    -0.210  0.984   -2.156  -61.9            -15.8            66.3
C6    -0.568  -0.529  -0.416  -16.8            62.0             120.9
P7    1.011   -0.640  0.582   -43.5            150.9            -59.1
O8    1.236   0.547   1.427   4.3              -15.6            -5.9
O9    0.783   -1.929  1.192   -20.1            -156.6           103.3
C10   1.697   -2.469  2.184   -3.3             51.4             67.1
O11   2.071   -0.926  -0.497  33.7             7.1              15.0
C12   2.810   0.289   -0.880  -82.3            -263.9           -349.1
H13   -4.852  1.059   -0.709  71.9             -6.4             -11.2
H14   -3.098  0.337   -1.736  -53.9            39.6             42.2
H15   -3.246  2.346   0.831   21.4             -35.3            -72.6
H16   -0.981  1.922   0.871   0.7              -2.1             -52.0
H17   -1.051  2.774   -0.801  9.0              31.2             -7.1
H18   -1.375  -0.741  0.293   2.3              5.9              11.2
H19   -0.617  -1.323  -0.965  4.3              -101.4           -94.4
H20   2.560   -2.708  1.716   60.3             -18.9            -42.3
H21   2.048   -1.678  2.967   -27.3            -21.8            -34.5
H22   1.456   -3.348  2.793   -31.1            6.4              -18.4
H23   3.050   0.793   -0.215  73.0             204.8            246.8
H24   2.173   0.480   -1.823  26.4             38.8             43.0
H25   3.680   -0.221  -1.382  -6.0             22.8             18.0

C=C(CN)CO/C=C\C(N)=O

Energy above the relaxed shape: 15.3 kcal/mol

atom  x (Å)   y (Å)   z (Å)   Fx (kcal/mol/Å)  Fy (kcal/mol/Å)  Fz (kcal/mol/Å)
C1    -0.242  3.089   0.049   160.0            -153.4           121.8
C2    0.146   1.775   -0.265  -34.8            66.3             -6.0
C3    -0.468  1.131   -1.475  1.5              -4.7             0.3
N4    0.582   0.709   -2.405  -0.1             -0.4             -0.9
C5    1.141   0.956   0.501   -1.9             8.5              3.0
O6    0.549   -0.265  0.960   -0.7             1.5              -0.1
C7    0.759   -1.360  0.189   0.0              -0.3             -0.4
C8    0.134   -2.528  0.377   0.2              -0.3             -0.4
C9    -0.899  -2.874  1.378   0.0              0.3              0.3
N10   -1.306  -1.887  2.217   -0.5             0.2              0.5
O11   -1.365  -4.002  1.427   0.0              -0.2             -0.2
H12   0.278   3.454   1.005   -26.2            -0.2             -36.4
H13   -0.853  3.622   -0.448  -97.0            83.1             -80.2
H14   -1.006  0.233   -1.163  -0.4             -0.3             -0.7
H15   -1.200  1.817   -1.909  -0.1             -0.4             -0.3
H16   0.997   1.519   -2.848  0.0              0.0              0.2
H17   0.188   0.141   -3.142  0.2              -0.3             -0.4
H18   2.005   0.718   -0.121  -1.0             0.7              -0.3
H19   1.473   1.490   1.388   0.4              0.0              0.4
H20   1.479   -1.227  -0.609  0.0              -0.1             -0.1
H21   0.404   -3.341  -0.279  -0.1             0.2              0.2
H22   -1.990  -2.125  2.911   0.5              0.2              -0.4
H23   -0.886  -0.976  2.192   -0.1             -0.4             0.1

NC/C=C\C=C\Br

Energy above the relaxed shape: 22.7 kcal/mol

atom  x (Å)   y (Å)   z (Å)   Fx (kcal/mol/Å)  Fy (kcal/mol/Å)  Fz (kcal/mol/Å)
N1    -1.596  -0.499  -2.096  -25.3            40.0             2.4
C2    -0.661  -0.816  -1.083  62.2             -146.5           -76.1
C3    0.521   0.006   -1.062  3.6              39.5             14.5
C4    0.978   0.585   0.059   9.5              5.5              2.2
C5    0.494   0.345   1.407   -1.4             2.4              -0.6
C6    1.022   0.977   2.459   0.7              0.4              -0.2
Br7   0.414   0.706   4.216   -0.1             -0.1             0.0
H8    -2.310  -1.198  -2.249  4.8              -2.7             5.4
H9    -2.056  0.311   -1.700  -14.8            7.3              -15.7
H10   -0.973  -1.255  -0.181  -18.5            6.8              34.3
H11   -0.174  -1.918  -1.599  -21.4            55.0             32.2
H12   0.962   0.297   -2.008  -3.0             -3.6             -0.3
H13   1.782   1.307   -0.031  3.8              -3.4             1.4
H14   -0.315  -0.355  1.568   -0.1             0.0              0.3
H15   1.831   1.688   2.388   -0.2             -0.5             0.1